Conformers, calculated (gas phase, atoms numbered as in the SMILES, hydrogens last, from a machine-learned potential, ±0.1 kcal/mol)

Cc1nccc(F)c1[C@](F)(OCNO)c1cccc(C#N)c1:

conformer	shape	relative energy (kcal/mol)
1	C6-C8-C9-F10 -48°; C8-C9-O11-C12 178°; C9-O11-C12-N13 156°; O11-C12-N13-O14 -61°; C12-N13-O14-H31 -126°	0.00
2	C6-C8-C9-F10 -15°; C8-C9-O11-C12 58°; C9-O11-C12-N13 176°; O11-C12-N13-O14 63°; C12-N13-O14-H31 126°	0.20
3	C6-C8-C9-F10 -178°; C8-C9-O11-C12 60°; C9-O11-C12-N13 -135°; O11-C12-N13-O14 65°; C12-N13-O14-H31 124°	0.55
4	C6-C8-C9-F10 -118°; C8-C9-O11-C12 168°; C9-O11-C12-N13 160°; O11-C12-N13-O14 -63°; C12-N13-O14-H31 -126°	0.87

Cc1nccc(NO)n1:

conformer	shape	relative energy (kcal/mol)
1	C5-C6-N7-O8 28°; C6-N7-O8-H16 -123°	0.00
2	C5-C6-N7-O8 168°; C6-N7-O8-H16 10°; hydrogen bond O8-H···N9 1.92 Å	1.08
3	C5-C6-N7-O8 -24°; C6-N7-O8-H16 -61°	2.58
4	C5-C6-N7-O8 -24°; C6-N7-O8-H16 -61°	2.59